Reaction enthalpies from bond strengths, computed (isolated molecules, 298.15 K, bond dissociation enthalpies in kJ/mol, ±2 kJ/mol)

O=CC(O)C(O)C(=O)O + F (hydrogen fluoride) -> O=CC(O)F + O=C(O)CO: ΔH 48 kJ/mol
  broken: C-C in O=CC(O)C(O)C(=O)O 237, F-H in F (hydrogen fluoride) 570
  formed: C-F in O=CC(O)F 406, C-H in O=C(O)CO 353

C#CCCCC(C)=O + OO (hydrogen peroxide) -> O (water) + C#CC(O)CCC(C)=O: ΔH -261 kJ/mol
  broken: H-C in C#CCCCC(C)=O 375, O-O in OO (hydrogen peroxide) 210
  formed: H-O in O (water) 496, C-O in C#CC(O)CCC(C)=O 350

N#Cc1ccncc1 + OO (hydrogen peroxide) -> O (water) + N#Cc1ccncc1O: ΔH -283 kJ/mol
  broken: H-C in N#Cc1ccncc1 481, O-O in OO (hydrogen peroxide) 210
  formed: H-O in O (water) 496, C-O in N#Cc1ccncc1O 478

OCCCOC(F)(F)F + CCl (chloromethane) -> C (methane) + OCCC(Cl)OC(F)(F)F: ΔH -21 kJ/mol
  broken: H-C in OCCCOC(F)(F)F 417, C-Cl in CCl (chloromethane) 350
  formed: H-C in C (methane) 438, C-Cl in OCCC(Cl)OC(F)(F)F 350

C=C(C)C1CCC(Cl)CC1 + N (ammonia) -> C=C(C)C1CCC(N)CC1 + Cl (hydrogen chloride): ΔH 16 kJ/mol
  broken: C-Cl in C=C(C)C1CCC(Cl)CC1 361, N-H in N (ammonia) 449
  formed: C-N in C=C(C)C1CCC(N)CC1 363, Cl-H in Cl (hydrogen chloride) 431

N#CC=CC(=O)O + CCl (chloromethane) -> CC(=CC#N)C(=O)O + Cl (hydrogen chloride): ΔH -52 kJ/mol
  broken: C-H in N#CC=CC(=O)O 480, C-Cl in CCl (chloromethane) 350
  formed: C-C in CC(=CC#N)C(=O)O 451, H-Cl in Cl (hydrogen chloride) 431

C=CC(OC(=O)CF)c1ccc(C#N)cc1 + Br (hydrogen bromide) -> O=C(Br)CF + C=CC(O)c1ccc(C#N)cc1: ΔH 48 kJ/mol
  broken: C-O in C=CC(OC(=O)CF)c1ccc(C#N)cc1 420, Br-H in Br (hydrogen bromide) 365
  formed: C-Br in O=C(Br)CF 288, O-H in C=CC(O)c1ccc(C#N)cc1 449